Computed reaction energies (gas phase, 298.15 K, ±3 kJ/mol)

reaction	type	heat of reaction (kJ/mol)	ΔG (kJ/mol)
C#Cc1cc(CN)ccc1C(C)=O + methanol, CO → C#Cc1cc(CN)ccc1C(C)(O)OC	addition of methanol to the carbonyl group	-35	21
C#Cc1cc(CN)ccc1C(C)=O + chlorine, ClCl → C#Cc1cc(CN)ccc1C(=O)CCl + hydrogen chloride, Cl	chlorination of a saturated carbon	-104	-101
C#Cc1cc(CN)ccc1C(C)=O + nitric acid, O[N+](=O)[O-] → C#Cc1c(C(C)=O)ccc(CN)c1[N+](=O)[O-] + water, O	nitration of the aromatic ring with nitric acid	-103	-97
C#Cc1cc(CN)ccc1C(C)=O + chlorine, ClCl → C#Cc1cc(CN)cc(Cl)c1C(C)=O + hydrogen chloride, Cl	chlorination of the aromatic ring	-113	-113
C#Cc1cc(CN)ccc1C(C)=O + hydrogen cyanide, C#N → C#Cc1cc(CN)ccc1C(C)(O)C#N	addition of hydrogen cyanide to the carbonyl group	-41	9
C#Cc1cc(CN)ccc1C(C)=O + methane, C → C#Cc1cc(C)ccc1C(C)=O + methylamine, CN	exchange of groups with methane	16	6
C#Cc1cc(CN)ccc1C(C)=O + hydroxylamine, NO → C#Cc1cc(CN)ccc1C(C)=NO + water, O	oxime formation	-49	-43
C#Cc1cc(CN)ccc1C(C)=O + chlorine, ClCl → C#Cc1cc(C(N)Cl)ccc1C(C)=O + hydrogen chloride, Cl	chlorination of a saturated carbon	-140	-135